## Conformers (computed, gas phase, atoms numbered as in the SMILES, hydrogens last, from a machine-learned potential, ±0.4 kJ/mol)

### CCC(=O)OOC(C)=O

conformer	shape	ΔE (kJ/mol)
1	C1-C2-C3-O4 13°; C2-C3-O5-O6 -178°; C3-O5-O6-C7 78°; O5-O6-C7-C8 -178°	0.0
2	C1-C2-C3-O4 -70°; C2-C3-O5-O6 -176°; C3-O5-O6-C7 78°; O5-O6-C7-C8 -178°	1.2
3	C1-C2-C3-O4 122°; C2-C3-O5-O6 -180°; C3-O5-O6-C7 79°; O5-O6-C7-C8 -177°	4.8
4	C1-C2-C3-O4 -15°; C2-C3-O5-O6 169°; C3-O5-O6-C7 92°; O5-O6-C7-C8 0°	17.1

### COCC(=O)OOC(C)=O

conformer	shape	ΔE (kJ/mol)
1	C1-O2-C3-C4 -75°; O2-C3-C4-O5 -1°; C3-C4-O6-O7 180°; C4-O6-O7-C8 79°; O6-O7-C8-C9 -178°	0.0
2	C1-O2-C3-C4 71°; O2-C3-C4-O5 -158°; C3-C4-O6-O7 179°; C4-O6-O7-C8 80°; O6-O7-C8-C9 -178°	0.3
3	C1-O2-C3-C4 73°; O2-C3-C4-O5 8°; C3-C4-O6-O7 -177°; C4-O6-O7-C8 78°; O6-O7-C8-C9 -178°	1.4
4	C1-O2-C3-C4 -71°; O2-C3-C4-O5 157°; C3-C4-O6-O7 -179°; C4-O6-O7-C8 79°; O6-O7-C8-C9 -177°	4.1
5	C1-O2-C3-C4 177°; O2-C3-C4-O5 164°; C3-C4-O6-O7 -178°; C4-O6-O7-C8 80°; O6-O7-C8-C9 -179°	7.7

### COCCC(=O)OOC(C)=O

conformer	shape	ΔE (kJ/mol)
1	C1-O2-C3-C4 174°; O2-C3-C4-C5 -68°; C3-C4-C5-O6 -37°; C4-C5-O7-O8 177°; C5-O7-O8-C9 -78°	0.0
2	C1-O2-C3-C4 -180°; O2-C3-C4-C5 -180°; C3-C4-C5-O6 -2°; C4-C5-O7-O8 180°; C5-O7-O8-C9 -79°	2.5
3	C1-O2-C3-C4 179°; O2-C3-C4-C5 -180°; C3-C4-C5-O6 4°; C4-C5-O7-O8 -179°; C5-O7-O8-C9 79°	2.7
4	C1-O2-C3-C4 179°; O2-C3-C4-C5 179°; C3-C4-C5-O6 -81°; C4-C5-O7-O8 -175°; C5-O7-O8-C9 77°	2.8
5	C1-O2-C3-C4 173°; O2-C3-C4-C5 -71°; C3-C4-C5-O6 -35°; C4-C5-O7-O8 174°; C5-O7-O8-C9 82°	3.7

### CC(=O)OCOOC(C)=O

conformer	shape	ΔE (kJ/mol)
1	C1-C2-O4-C5 169°; C2-O4-C5-O6 -77°; O4-C5-O6-O7 -70°; C5-O6-O7-C8 103°; O6-O7-C8-C9 176°	0.0
2	C1-C2-O4-C5 172°; C2-O4-C5-O6 -92°; O4-C5-O6-O7 91°; C5-O6-O7-C8 -98°; O6-O7-C8-C9 178°	0.2
3	C1-C2-O4-C5 178°; C2-O4-C5-O6 -98°; O4-C5-O6-O7 68°; C5-O6-O7-C8 81°; O6-O7-C8-C9 -176°	0.5
4	C1-C2-O4-C5 -176°; C2-O4-C5-O6 81°; O4-C5-O6-O7 69°; C5-O6-O7-C8 89°; O6-O7-C8-C9 175°	6.4
5	C1-C2-O4-C5 180°; C2-O4-C5-O6 79°; O4-C5-O6-O7 71°; C5-O6-O7-C8 -126°; O6-O7-C8-C9 -2°	8.8

### CC(=O)OOCB(O)O

conformer	shape	ΔE (kJ/mol)
1	C1-C2-O4-O5 -175°; C2-O4-O5-C6 -96°; O4-O5-C6-B7 136°; O5-C6-B7-O8 146°; C6-B7-O8-H15 176°; hydrogen bond O9-H···O3 2.00 Å	0.0
2	C1-C2-O4-O5 -178°; C2-O4-O5-C6 -93°; O4-O5-C6-B7 138°; O5-C6-B7-O8 146°; C6-B7-O8-H15 176°; hydrogen bond O9-H···O3 2.04 Å	0.4
3	C1-C2-O4-O5 -177°; C2-O4-O5-C6 -91°; O4-O5-C6-B7 -65°; O5-C6-B7-O8 172°; C6-B7-O8-H15 177°	9.7
4	C1-C2-O4-O5 -178°; C2-O4-O5-C6 -86°; O4-O5-C6-B7 -171°; O5-C6-B7-O8 -171°; C6-B7-O8-H15 3°; hydrogen bond O9-H···O5 2.22 Å	15.6

### CC(=O)OOCC(F)(F)F

conformer	shape	ΔE (kJ/mol)
1	C1-C2-O4-O5 -176°; C2-O4-O5-C6 -86°; O4-O5-C6-C7 -74°; O5-C6-C7-F8 69°	0.0
2	C1-C2-O4-O5 179°; C2-O4-O5-C6 119°; O4-O5-C6-C7 -79°; O5-C6-C7-F8 -176°	2.2
3	C1-C2-O4-O5 0°; C2-O4-O5-C6 -129°; O4-O5-C6-C7 84°; O5-C6-C7-F8 58°	5.5
4	C1-C2-O4-O5 -175°; C2-O4-O5-C6 -88°; O4-O5-C6-C7 -174°; O5-C6-C7-F8 -179°	6.3